One bond to hydrogen stretched or pressed: computed positions (Å) and forces (eV/Å, ±0.009); atoms in the order of the SMILES, hydrogens last

| molecule | bond | relaxed length (Å) | length (Å) | force on H, away from its neighbour (eV/Å) | energy above the relaxed shape (eV) |
| --- | --- | --- | --- | --- | --- |
| N=CCO | C3–H8 | 1.095 | 0.964 | 6.131 | 0.351 |
| O=C(CC(=O)c1ccc([N+](=O)[O-])cc1)B(O)O | O17–H25 | 0.962 | 1.058 | -3.549 | 0.191 |
| N#C/C(=C/[SiH3])C1CC1 | Si5–H10 | 1.476 | 1.299 | 4.873 | 0.377 |
| C[Si](C)(C)/C=C\[C@@H](C=O)CF | C1–H14 | 1.090 | 1.200 | -2.634 | 0.160 |
| Nc1ccc(/N=C\C=C/[SiH3])cc1 | C11–H23 | 1.081 | 1.406 | -4.752 | 1.040 |
| OC[C@@H](F)CC(F)F | C2–H11 | 1.087 | 1.414 | -4.500 | 0.990 |

N=CCO:

{"atoms": ["N", "C", "C", "O", "H", "H", "H", "H", "H"],
 "positions": [[-0.921, -1.133, -0.052], [-0.1, -0.356, -0.63], [0.553, 0.73, 0.168], [0.139, 0.722, 1.505], [-1.301, -1.826, -0.688], [0.167, -0.425, -1.686], [0.318, 1.692, -0.299], [1.509, 0.619, 0.112], [-0.494, -0.007, 1.576]],
 "forces": [[0.004, 0.016, -0.018], [-0.12, -0.001, -0.024], [-5.739, 0.709, 0.166], [-0.093, -0.052, 0.153], [0.001, -0.016, -0.002], [0.0, -0.009, 0.016], [-0.136, 0.012, -0.017], [6.085, -0.699, -0.289], [-0.001, 0.041, 0.015]]}

O=C(CC(=O)c1ccc([N+](=O)[O-])cc1)B(O)O:

{"atoms": ["O", "C", "C", "C", "O", "C", "C", "C", "C", "N", "O", "O", "C", "C", "B", "O", "O", "H", "H", "H", "H", "H", "H", "H", "H"],
 "positions": [[1.4, -2.455, 1.471], [1.801, -1.319, 1.651], [2.137, -0.437, 0.446], [1.16, 0.715, 0.367], [1.328, 1.706, 1.056], [-0.033, 0.597, -0.515], [-0.76, 1.755, -0.802], [-1.89, 1.69, -1.599], [-2.284, 0.449, -2.08], [-3.488, 0.369, -2.924], [-4.095, 1.407, -3.137], [-3.799, -0.729, -3.358], [-1.595, -0.719, -1.798], [-0.452, -0.637, -1.013], [2.0, -0.775, 3.167], [2.241, 0.513, 3.465], [1.93, -1.697, 4.149], [3.123, 0.001, 0.608], [2.142, -1.048, -0.451], [-0.425, 2.697, -0.394], [-2.466, 2.566, -1.848], [-1.952, -1.659, -2.189], [0.088, -1.543, -0.772], [2.159, 1.116, 2.715], [1.708, -2.65, 3.746]],
 "forces": [[0.003, -0.02, 0.002], [0.004, 0.031, -0.024], [-0.003, -0.023, 0.003], [-0.015, -0.048, -0.03], [0.013, 0.052, 0.029], [0.016, -0.027, 0.004], [-0.01, 0.039, -0.006], [-0.014, -0.021, -0.006], [0.001, 0.004, 0.0], [0.011, -0.035, -0.007], [-0.005, 0.005, -0.003], [-0.004, 0.029, 0.009], [0.001, -0.014, -0.005], [-0.003, -0.02, -0.001], [-0.037, -0.169, -0.038], [0.018, 0.027, 0.021], [-0.707, -3.123, -1.142], [-0.002, 0.0, 0.0], [0.002, 0.008, -0.001], [0.004, 0.0, 0.003], [0.003, 0.005, 0.005], [0.01, 0.02, 0.01], [-0.008, 0.011, -0.004], [-0.008, 0.0, 0.0], [0.734, 3.271, 1.18]]}

N#C/C(=C/[SiH3])C1CC1:

{"atoms": ["N", "C", "C", "C", "Si", "C", "C", "C", "H", "H", "H", "H", "H", "H", "H", "H", "H"],
 "positions": [[0.228, 3.399, -1.131], [0.325, 2.286, -0.826], [0.425, 0.905, -0.421], [1.092, 0.037, -1.202], [1.409, -1.761, -0.807], [-0.234, 0.576, 0.875], [-1.141, -0.618, 0.984], [-1.719, 0.768, 1.003], [1.51, 0.434, -2.122], [0.43, -2.502, -1.231], [1.584, -1.965, 0.641], [2.641, -2.155, -1.513], [0.35, 0.827, 1.75], [-1.306, -1.206, 0.094], [-1.118, -1.179, 1.905], [-2.095, 1.156, 1.936], [-2.248, 1.099, 0.122]],
 "forces": [[0.0, -0.008, 0.001], [-0.008, -0.001, 0.009], [0.006, 0.038, -0.028], [0.03, 0.018, 0.005], [3.552, 2.667, 1.545], [-0.01, 0.0, -0.014], [0.015, 0.007, 0.026], [0.013, 0.0, -0.01], [-0.002, 0.019, 0.007], [-3.677, -2.774, -1.59], [0.044, 0.026, 0.04], [0.057, 0.02, 0.005], [0.006, -0.003, 0.017], [-0.01, -0.009, -0.015], [0.0, -0.006, -0.002], [-0.008, 0.005, 0.009], [-0.007, 0.001, -0.004]]}

C[Si](C)(C)/C=C\[C@@H](C=O)CF:

{"atoms": ["C", "Si", "C", "C", "C", "C", "C", "C", "O", "C", "F", "H", "H", "H", "H", "H", "H", "H", "H", "H", "H", "H", "H", "H", "H", "H"],
 "positions": [[1.559, 1.346, -0.923], [0.8, 1.009, 0.754], [1.983, 1.58, 2.078], [-0.822, 1.918, 0.926], [0.536, -0.83, 1.018], [-0.206, -1.672, 0.287], [-0.952, -1.321, -0.973], [-0.256, -1.991, -2.137], [-0.766, -2.834, -2.833], [-2.409, -1.727, -0.916], [-3.049, -0.972, 0.055], [0.886, 1.104, -1.746], [1.816, 2.403, -1.012], [2.566, 0.71, -1.072], [1.583, 1.386, 3.075], [2.167, 2.652, 1.998], [2.944, 1.07, 1.999], [-0.673, 2.993, 0.802], [-1.561, 1.592, 0.194], [-1.251, 1.749, 1.914], [1.016, -1.27, 1.89], [-0.294, -2.717, 0.578], [-0.89, -0.243, -1.143], [0.786, -1.667, -2.304], [-2.516, -2.779, -0.653], [-2.905, -1.547, -1.867]],
 "forces": [[1.978, -1.28, -0.279], [0.063, -0.066, 0.022], [0.005, -0.014, 0.016], [0.009, 0.03, -0.007], [-0.007, -0.005, -0.012], [0.001, 0.003, 0.024], [-0.003, 0.023, 0.013], [0.008, -0.003, -0.021], [-0.011, -0.012, -0.004], [0.015, -0.03, 0.014], [-0.005, 0.005, 0.003], [0.082, -0.05, -0.019], [0.089, -0.032, -0.021], [-2.206, 1.405, 0.314], [0.001, 0.002, -0.013], [0.006, 0.013, 0.003], [-0.015, 0.002, -0.004], [-0.005, -0.009, -0.001], [-0.01, -0.007, -0.008], [0.01, 0.0, -0.005], [-0.003, 0.001, -0.003], [0.003, 0.002, -0.002], [-0.001, 0.006, 0.0], [0.01, 0.006, 0.008], [-0.001, 0.007, -0.004], [-0.01, 0.004, -0.017]]}

Nc1ccc(/N=C\C=C/[SiH3])cc1:

{"atoms": ["N", "C", "C", "C", "C", "N", "C", "C", "C", "Si", "C", "C", "H", "H", "H", "H", "H", "H", "H", "H", "H", "H", "H", "H"],
 "positions": [[4.189, -1.732, -0.294], [2.943, -1.167, -0.589], [2.076, -1.787, -1.492], [0.824, -1.253, -1.752], [0.384, -0.111, -1.082], [-0.883, 0.419, -1.409], [-1.734, 0.667, -0.485], [-1.638, 0.354, 0.94], [-2.571, 0.739, 1.83], [-4.088, 1.767, 1.467], [1.252, 0.515, -0.188], [2.518, -0.003, 0.052], [4.873, -1.067, 0.028], [4.565, -2.301, -1.035], [2.392, -2.688, -2.001], [0.167, -1.722, -2.471], [-2.666, 1.126, -0.816], [-0.789, -0.24, 1.257], [-2.422, 0.422, 2.857], [-4.815, 1.977, 2.733], [-3.723, 3.078, 0.897], [-4.977, 1.077, 0.511], [0.849, 1.701, 0.451], [3.182, 0.5, 0.742]],
 "forces": [[0.009, 0.014, -0.005], [-0.061, -0.055, -0.058], [0.018, 0.003, 0.011], [0.097, 0.005, 0.059], [-0.232, 0.341, 0.141], [-0.028, -0.032, -0.021], [0.007, 0.002, -0.019], [0.017, -0.032, 0.018], [-0.024, 0.012, -0.005], [-0.001, -0.009, 0.011], [-1.078, 3.422, 1.858], [-0.039, 0.301, 0.189], [-0.007, -0.006, -0.001], [-0.016, 0.02, 0.016], [0.002, -0.006, -0.008], [-0.018, 0.018, 0.002], [0.008, -0.001, 0.001], [-0.012, 0.007, -0.012], [0.004, -0.001, 0.006], [0.002, 0.001, -0.01], [0.002, 0.004, -0.003], [0.001, 0.005, 0.003], [1.342, -4.007, -2.174], [0.009, -0.009, -0.002]]}

OC[C@@H](F)CC(F)F:

{"atoms": ["O", "C", "C", "F", "C", "C", "F", "F", "H", "H", "H", "H", "H", "H", "H"],
 "positions": [[0.562, 0.538, 2.288], [0.62, -0.676, 1.571], [-0.167, -0.619, 0.282], [-1.513, -0.421, 0.626], [0.252, 0.508, -0.632], [-0.549, 0.529, -1.903], [-0.319, -0.613, -2.613], [-0.144, 1.566, -2.681], [-0.352, 0.676, 2.547], [0.247, -1.51, 2.172], [1.981, -0.917, 1.275], [-0.112, -1.581, -0.23], [1.302, 0.39, -0.899], [0.133, 1.459, -0.116], [-1.622, 0.615, -1.754]],
 "forces": [[0.281, -0.26, -0.211], [3.456, -0.405, -0.606], [0.368, -0.025, -0.184], [0.027, 0.001, 0.091], [0.02, -0.012, -0.01], [0.012, -0.018, -0.021], [-0.008, 0.013, 0.014], [0.001, 0.006, -0.004], [-0.063, -0.037, 0.008], [0.302, -0.026, -0.025], [-4.347, 0.731, 0.908], [0.001, 0.011, 0.026], [-0.025, 0.0, 0.012], [-0.004, 0.014, -0.001], [-0.022, 0.007, 0.004]]}